Bond lengths and angles, computed (isolated molecules, atoms numbered as in the SMILES, hydrogens last):

**CC(=O)[C@@H]1CNc2ncc(/C=N/O)cc2[C@H](C)C1**

| bond | length (Å) |
| --- | --- |
| C1-C2 | 1.507 |
| C2=O3 | 1.212 |
| C2-C4 | 1.519 |
| C4-C5 | 1.519 |
| C5-N6 | 1.466 |
| N6-C7 | 1.394 |
| C7:N8 | 1.332 |
| N8:C9 | 1.334 |
| C9:C10 | 1.387 |
| C10-C11 | 1.458 |
| C11=N12 | 1.278 |
| N12-O13 | 1.400 |
| C10:C14 | 1.401 |
| C14:C15 | 1.382 |
| C15-C16 | 1.513 |
| C16-C17 | 1.524 |
| C16-C18 | 1.536 |
| C18-C4 | 1.530 |
| C15:C7 | 1.415 |
| C1-H19 | 1.085 |
| C1-H20 | 1.090 |
| C1-H21 | 1.091 |
| C4-H22 | 1.095 |
| C5-H23 | 1.093 |
| C5-H24 | 1.089 |
| N6-H25 | 1.010 |
| C9-H26 | 1.084 |
| C11-H27 | 1.088 |
| O13-H28 | 0.959 |
| C14-H29 | 1.080 |
| C16-H30 | 1.096 |
| C17-H31 | 1.089 |
| C17-H32 | 1.089 |
| C17-H33 | 1.091 |
| C18-H34 | 1.094 |
| C18-H35 | 1.093 |

| angle | value (degrees) |
| --- | --- |
| C1-C2-O3 | 121.8 |
| C1-C2-C4 | 116.7 |
| O3-C2-C4 | 121.5 |
| C2-C4-C5 | 110.2 |
| C2-C4-C18 | 108.4 |
| C5-C4-C18 | 112.8 |
| C4-C5-N6 | 113.2 |
| C5-N6-C7 | 117.8 |
| N6-C7-N8 | 115.4 |
| N6-C7-C15 | 121.1 |
| N8-C7-C15 | 123.4 |
| C7-N8-C9 | 118.2 |
| N8-C9-C10 | 123.5 |
| C9-C10-C11 | 119.6 |

**O=P(O)(O)O[C@@H](Br)CO**

| bond | length (Å) |
| --- | --- |
| O1=P2 | 1.460 |
| P2-O3 | 1.564 |
| P2-O4 | 1.567 |
| P2-O5 | 1.600 |
| O5-C6 | 1.408 |
| C6-Br7 | 1.933 |
| C6-C8 | 1.516 |
| C8-O9 | 1.421 |
| O3-H10 | 0.969 |
| O4-H11 | 0.960 |
| C6-H12 | 1.087 |
| C8-H13 | 1.087 |
| C8-H14 | 1.091 |
| O9-H15 | 0.964 |

| angle | value (degrees) |
| --- | --- |
| O1-P2-O3 | 118.2 |
| O1-P2-O4 | 116.9 |
| O1-P2-O5 | 111.7 |
| O3-P2-O4 | 99.2 |
| O3-P2-O5 | 105.2 |
| O4-P2-O5 | 103.7 |
| P2-O5-C6 | 118.0 |
| O5-C6-Br7 | 108.1 |
| O5-C6-C8 | 111.2 |
| Br7-C6-C8 | 108.6 |
| C6-C8-O9 | 110.7 |

**CNCCNc1nccc2c1C[C@@H](C)CO2**

| bond | length (Å) |
| --- | --- |
| C1-N2 | 1.455 |
| N2-C3 | 1.458 |
| C3-C4 | 1.514 |
| C4-N5 | 1.448 |
| N5-C6 | 1.376 |
| C6:N7 | 1.331 |
| N7:C8 | 1.343 |
| C8:C9 | 1.376 |
| C9:C10 | 1.400 |
| C10:C11 | 1.384 |
| C11-C12 | 1.502 |
| C12-C13 | 1.524 |
| C13-C14 | 1.520 |
| C13-C15 | 1.515 |
| C15-O16 | 1.425 |
| C11:C6 | 1.414 |
| O16-C10 | 1.357 |
| C1-H17 | 1.097 |
| C1-H18 | 1.089 |
| C1-H19 | 1.088 |
| N2-H20 | 1.013 |
| C3-H21 | 1.098 |
| C3-H22 | 1.092 |
| C4-H23 | 1.088 |
| C4-H24 | 1.097 |
| N5-H25 | 1.008 |
| C8-H26 | 1.083 |
| C9-H27 | 1.079 |
| C12-H28 | 1.097 |
| C12-H29 | 1.093 |
| C13-H30 | 1.093 |
| C14-H31 | 1.091 |
| C14-H32 | 1.090 |
| C14-H33 | 1.090 |
| C15-H34 | 1.088 |
| C15-H35 | 1.096 |

| angle | value (degrees) |
| --- | --- |
| C1-N2-C3 | 112.3 |
| N2-C3-C4 | 110.2 |
| C3-C4-N5 | 108.5 |
| C4-N5-C6 | 120.0 |
| N5-C6-N7 | 117.2 |
| N5-C6-C11 | 118.6 |
| N7-C6-C11 | 124.1 |
| C6-N7-C8 | 116.9 |
| N7-C8-C9 | 124.5 |
| C8-C9-C10 | 117.5 |
| C9-C10-C11 | 120.2 |
| C9-C10-O16 | 116.9 |
| C11-C10-O16 | 123.0 |
| C10-C11-C12 | 121.6 |

**C[Si](C)(C)[C@@H]1C=C1CO**

| bond | length (Å) |
| --- | --- |
| C1-Si2 | 1.874 |
| Si2-C3 | 1.870 |
| Si2-C4 | 1.865 |
| Si2-C5 | 1.867 |
| C5-C6 | 1.531 |
| C6=C7 | 1.289 |
| C7-C8 | 1.477 |
| C8-O9 | 1.418 |
| C7-C5 | 1.530 |
| C1-H10 | 1.092 |
| C1-H11 | 1.092 |
| C1-H12 | 1.091 |
| C3-H13 | 1.091 |
| C3-H14 | 1.091 |
| C3-H15 | 1.091 |
| C4-H16 | 1.091 |
| C4-H17 | 1.091 |
| C4-H18 | 1.091 |
| C5-H19 | 1.094 |
| C6-H20 | 1.073 |
| C8-H21 | 1.088 |
| C8-H22 | 1.095 |
| O9-H23 | 0.960 |

| angle | value (degrees) |
| --- | --- |
| C1-Si2-C3 | 108.6 |
| C1-Si2-C4 | 110.0 |
| C1-Si2-C5 | 109.6 |
| C3-Si2-C4 | 110.5 |
| C3-Si2-C5 | 109.5 |
| C4-Si2-C5 | 108.5 |
| Si2-C5-C6 | 121.1 |
| Si2-C5-C7 | 121.1 |
| C6-C5-C7 | 49.8 |
| C5-C6-C7 | 65.1 |
| C6-C7-C8 | 154.2 |
| C6-C7-C5 | 65.2 |
| C8-C7-C5 | 140.7 |
| C7-C8-O9 | 111.8 |

**C=CCCNC(=O)[C@@H](N)CN**

| bond | length (Å) |
| --- | --- |
| C1=C2 | 1.332 |
| C2-C3 | 1.495 |
| C3-C4 | 1.531 |
| C4-N5 | 1.445 |
| N5-C6 | 1.347 |
| C6=O7 | 1.226 |
| C6-C8 | 1.530 |
| C8-N9 | 1.463 |
| C8-C10 | 1.526 |
| C10-N11 | 1.456 |
| C1-H12 | 1.080 |
| C1-H13 | 1.083 |
| C2-H14 | 1.086 |
| C3-H15 | 1.090 |
| C3-H16 | 1.093 |
| C4-H17 | 1.088 |
| C4-H18 | 1.090 |
| N5-H19 | 1.007 |
| C8-H20 | 1.093 |
| N9-H21 | 1.014 |
| N9-H22 | 1.011 |
| C10-H23 | 1.091 |
| C10-H24 | 1.099 |
| N11-H25 | 1.011 |
| N11-H26 | 1.013 |

| angle | value (degrees) |
| --- | --- |
| C1-C2-C3 | 124.4 |
| C2-C3-C4 | 111.9 |
| C3-C4-N5 | 112.4 |
| C4-N5-C6 | 121.3 |
| N5-C6-O7 | 123.2 |
| N5-C6-C8 | 114.6 |
| O7-C6-C8 | 122.1 |
| C6-C8-N9 | 109.7 |
| C6-C8-C10 | 110.8 |
| N9-C8-C10 | 114.6 |
| C8-C10-N11 | 110.7 |

**CC(=O)C[C@@H]1C(=O)OC[C@@H]1CN**

| bond | length (Å) |
| --- | --- |
| C1-C2 | 1.503 |
| C2=O3 | 1.214 |
| C2-C4 | 1.510 |
| C4-C5 | 1.513 |
| C5-C6 | 1.517 |
| C6=O7 | 1.197 |
| C6-O8 | 1.355 |
| O8-C9 | 1.439 |
| C9-C10 | 1.528 |
| C10-C11 | 1.525 |
| C11-N12 | 1.462 |
| C10-C5 | 1.533 |
| C1-H13 | 1.090 |
| C1-H14 | 1.090 |
| C1-H15 | 1.085 |
| C4-H16 | 1.094 |
| C4-H17 | 1.089 |
| C5-H18 | 1.095 |
| C9-H19 | 1.090 |
| C9-H20 | 1.087 |
| C10-H21 | 1.090 |
| C11-H22 | 1.096 |
| C11-H23 | 1.093 |
| N12-H24 | 1.011 |
| N12-H25 | 1.013 |

| angle | value (degrees) |
| --- | --- |
| C1-C2-O3 | 122.2 |
| C1-C2-C4 | 116.1 |
| O3-C2-C4 | 121.7 |
| C2-C4-C5 | 112.5 |
| C4-C5-C6 | 111.9 |
| C4-C5-C10 | 119.3 |
| C6-C5-C10 | 102.7 |
| C5-C6-O7 | 128.1 |
| C5-C6-O8 | 109.5 |
| O7-C6-O8 | 122.5 |
| C6-O8-C9 | 109.6 |
| O8-C9-C10 | 105.9 |
| C9-C10-C11 | 111.0 |
| C9-C10-C5 | 100.0 |